Conformers (computed, isolated molecules, atoms numbered as in the SMILES, hydrogens last, ±0.004 eV)

**O=C(O)c1ccncn1**

conformer,shape,energy above the lowest (eV)
1,O1-C2-O3-H10 180°; O1-C2-C4-C5 0°; hydrogen bond O3-H···N9 2.00 Å,0.000
2,O1-C2-O3-H10 0°; O1-C2-C4-C5 0°,0.137
3,O1-C2-O3-H10 0°; O1-C2-C4-C5 -180°,0.192

**O/N=C/[C@@]12CCC[C@H]1N[C@@H](Oc1ccccc1)C2**

conformer,shape,energy above the lowest (eV)
1,H19-O1-N2-C3 -179°; N2-C3-C4-C5 3°; N9-C10-O11-C12 -77°; C10-O11-C12-C13 -167°,0.000
2,H19-O1-N2-C3 -178°; N2-C3-C4-C5 8°; N9-C10-O11-C12 -163°; C10-O11-C12-C13 176°,0.048
3,H19-O1-N2-C3 178°; N2-C3-C4-C5 -116°; N9-C10-O11-C12 -78°; C10-O11-C12-C13 15°,0.056

**O/N=C\[C@@]12CCC[C@@H]1N[C@@H](Oc1ccccc1)C2**

conformer,shape,energy above the lowest (eV)
1,H19-O1-N2-C3 179°; N2-C3-C4-C5 59°; N9-C10-O11-C12 -67°; C10-O11-C12-C13 -11°,0.000
2,H19-O1-N2-C3 179°; N2-C3-C4-C5 66°; N9-C10-O11-C12 -170°; C10-O11-C12-C13 2°,0.117
3,H19-O1-N2-C3 -178°; N2-C3-C4-C5 -63°; N9-C10-O11-C12 -69°; C10-O11-C12-C13 -5°,0.122
4,H19-O1-N2-C3 -179°; N2-C3-C4-C5 -170°; N9-C10-O11-C12 -80°; C10-O11-C12-C13 -165°,0.145

**CC(=O)NCC(C)(C)[C@@H]1C[C@@H](CN)CCCN1**

conformer,shape,energy above the lowest (eV)
1,C1-C2-N4-C5 176°; C2-N4-C5-C6 -115°; N4-C5-C6-C7 167°; C5-C6-C9-C10 -178°; C10-C11-C12-N13 62°; hydrogen bond N4-H···N17 2.13 Å,0.000
2,C1-C2-N4-C5 178°; C2-N4-C5-C6 106°; N4-C5-C6-C7 -74°; C5-C6-C9-C10 169°; C10-C11-C12-N13 63°,0.018
3,C1-C2-N4-C5 179°; C2-N4-C5-C6 103°; N4-C5-C6-C7 174°; C5-C6-C9-C10 82°; C10-C11-C12-N13 -167°; hydrogen bond N17-H···O3 2.09 Å,0.048
4,C1-C2-N4-C5 177°; C2-N4-C5-C6 105°; N4-C5-C6-C7 58°; C5-C6-C9-C10 79°; C10-C11-C12-N13 -175°; hydrogen bond N17-H···O3 2.20 Å,0.067
5,C1-C2-N4-C5 176°; C2-N4-C5-C6 102°; N4-C5-C6-C7 56°; C5-C6-C9-C10 80°; C10-C11-C12-N13 61°; hydrogen bond N17-H···O3 2.17 Å,0.101